Geometry (computed, isolated molecules, Å, at the energy minimum)

23
C9H11NO2
C 0.516 0.970 1.294
C -3.182 -0.045 -1.915
H -0.860 -0.743 -1.275
H -2.540 2.440 1.063
O 1.330 -1.700 -1.010
H 1.425 1.025 1.874
C -0.802 -0.012 -0.484
H -0.445 2.554 2.383
C -0.540 1.834 1.582
H 3.185 0.123 0.642
C -1.713 1.779 0.851
N 3.759 -1.848 0.297
H -3.094 -1.074 -1.564
H -2.441 0.136 -2.695
O -3.032 0.873 -0.847
H 2.517 -1.040 1.758
C -1.846 0.852 -0.188
H 3.367 -2.779 0.361
H 3.964 -1.719 -0.685
C 1.468 -0.910 -0.097
C 2.763 -0.883 0.706
H -4.178 0.120 -2.312
C 0.381 0.048 0.262
SMILES: COc1cccc(C(=O)CN)c1

49
C20H25N3O
H 3.728 -1.232 -1.915
H -1.837 -1.226 4.225
C -1.260 -1.310 0.873
N 4.464 0.610 -2.431
C 3.305 2.539 -1.487
H 1.331 0.544 1.266
H -0.954 -0.235 -0.962
C 0.153 -1.209 1.522
H -3.112 -1.287 -2.164
H -3.634 0.236 0.418
C -3.030 0.021 -0.465
H 1.627 2.087 -0.208
C -1.348 -1.566 3.312
C -1.567 -0.139 -0.062
C -0.098 -0.774 2.959
C 4.317 1.961 -2.291
C -3.658 -1.134 -1.230
N -3.634 -2.399 -0.503
C 1.690 -0.703 -0.309
C -3.276 -2.517 1.957
H 2.423 4.382 -0.790
H -1.087 -2.619 3.448
C 5.089 4.169 -2.892
N 1.093 -0.336 0.848
H -3.836 -2.578 2.896
C 3.202 3.948 -1.404
H 5.771 4.811 -3.432
H -4.044 -3.114 -1.082
C 2.585 0.312 -0.943
C 5.209 2.807 -2.990
H -3.117 0.907 -1.098
H 3.996 5.823 -2.027
H -1.259 0.793 0.425
O 1.510 -1.797 -0.823
C -4.278 -2.390 0.811
C 2.429 1.666 -0.804
H -1.311 -2.228 0.294
C 4.078 4.747 -2.092
H -4.886 -1.488 0.944
H 0.593 -2.207 1.522
C 3.623 -0.163 -1.789
C -2.240 -1.406 2.073
H -2.760 -0.447 2.176
H -2.746 -3.467 1.839
H -0.319 0.298 2.989
H 0.752 -0.965 3.613
H -4.967 -3.234 0.874
H -4.682 -0.833 -1.497
H 5.972 2.343 -3.598
SMILES: O=C(N[C@H]1CC[C@@H]2CCNCCC[C@H]21)c1cnc2ccccc2c1